**Geometry, calculated (isolated molecules, Å, at the energy minimum)**

38
C14H18F3N3
C 1.912 -0.810 1.362
H 2.692 2.085 2.925
H 1.295 0.009 3.259
H 0.448 -1.614 -1.863
H -3.024 0.495 0.968
F 3.895 3.130 -0.459
C 1.078 -2.052 1.450
C 1.893 0.158 2.371
H -1.112 0.039 -3.436
N -1.406 0.160 -2.477
H -0.631 -2.881 -1.212
H -0.968 -2.693 1.354
C -0.737 -1.056 -0.008
H 1.404 -2.726 0.659
C 3.377 1.368 1.010
H -3.435 0.776 -2.769
H -0.757 -1.135 2.137
N 2.644 -0.668 0.252
H -1.685 1.905 -0.549
C -1.753 -1.127 -1.896
C 4.252 2.555 0.686
F 4.165 3.484 1.648
H 1.258 -2.542 2.409
H -2.413 -1.724 -2.537
H -4.104 0.064 -0.344
N 3.379 0.426 0.078
H -2.733 -1.840 -0.115
H -2.190 2.019 -2.959
H -0.254 -0.079 -0.057
C -0.417 -1.750 1.297
C -0.485 -1.806 -1.338
C -2.640 1.517 -0.909
C -3.060 0.290 -0.105
C 2.651 1.292 2.195
H -3.382 2.309 -0.798
F 5.533 2.206 0.584
C -2.474 1.145 -2.374
C -2.218 -0.930 -0.434

Structure: FC(F)(F)c1ccc(CC[C@H]2C[C@@H]3NCCC[C@H]23)nn1

22
C8H5F3N4S2
H -1.730 -1.069 1.848
C 0.621 0.107 -2.840
C 0.159 -0.954 3.870
N -0.659 -0.021 -2.631
C 0.472 2.012 -0.907
C -0.841 0.341 0.478
F -0.855 -1.824 3.957
C 0.261 1.181 0.321
C -0.345 -1.599 -4.155
H -0.455 2.194 -1.445
H -0.598 -2.401 -4.829
N 1.215 1.311 1.249
N 1.145 0.609 2.368
C 0.120 -0.216 2.553
F 0.056 -0.116 4.900
F 1.290 -1.639 4.014
H -1.583 0.267 -0.302
C -0.916 -0.391 1.643
S 1.660 1.262 -2.056
S 1.262 -0.996 -4.007
N -1.218 -1.015 -3.398
H 0.939 2.954 -0.629

Structure: FC(F)(F)c1ccc(CSc2nncs2)nn1

44
C17H22F3NO
H 0.841 0.416 3.633
H 1.789 2.138 -0.349
H 1.448 -3.847 -1.604
H -1.932 -4.206 -1.076
F -0.067 4.440 6.006
C -0.049 1.036 -0.891
H -0.628 -3.226 -0.464
O 1.218 0.874 1.184
C 0.254 3.070 1.633
H -0.514 -4.761 -2.762
C 1.023 -3.328 -2.469
F -2.027 3.675 5.568
H -2.718 -1.954 -0.551
C -2.176 -2.128 -1.484
H 2.953 -0.247 -0.248
H -2.929 -2.334 -2.248
C -0.322 -0.473 -0.879
H -2.153 -0.035 -1.888
H 0.333 3.424 0.617
C -0.951 4.249 5.025
C -0.378 3.415 3.911
H -1.027 -0.929 -2.870
C -1.291 -3.359 -1.323
H -0.671 -0.723 0.127
C 1.090 -1.132 -1.050
N 0.014 2.190 4.275
H -0.610 4.896 2.380
C 1.307 1.168 -0.219
H -0.842 1.604 -0.406
H 2.485 -1.802 -2.500
H -0.895 -3.204 -3.446
C 2.088 0.033 -0.847
H 1.231 -1.852 -0.242
H 2.452 0.377 -1.819
C 0.521 1.407 3.340
C -0.457 -3.689 -2.568
C 1.401 -1.850 -2.369
C 0.665 1.796 1.998
F -1.325 5.459 4.586
H 1.530 -3.736 -3.346
H 0.983 -1.292 -3.212
C -0.279 3.898 2.620
C -1.429 -0.853 -1.857
H 0.041 1.397 -1.920

Structure: FC(F)(F)c1ccc(O[C@H]2C[C@@H]3CCCCCC[C@@H]3C2)cn1

44
C17H22F3NO
H 1.252 -0.982 -1.306
O -1.810 0.794 1.286
H 4.683 -0.676 -0.135
F -5.335 -2.755 4.844
H 0.230 0.819 -2.216
H 2.519 -0.255 -3.028
C 2.638 -0.125 0.069
H -3.317 1.259 3.255
C -3.469 0.273 2.837
H 0.156 2.215 0.483
C -4.572 -1.714 2.876
H 4.515 1.383 -1.513
C 3.234 0.571 -3.057
H 5.186 0.003 -2.340
H -1.640 0.033 -0.623
C 1.250 -0.163 -0.584
H 3.736 0.496 -4.022
C -2.691 -0.123 1.736
H 1.253 3.147 -1.805
C 3.828 -0.533 -0.799
C 2.491 1.902 -3.016
H 1.762 1.931 -3.830
N -4.386 -0.496 3.395
C 0.175 -0.449 0.493
H -2.322 -1.755 0.370
C -3.861 -2.203 1.798
H -0.995 2.399 -0.848
C 1.772 2.191 -1.704
H 2.812 0.855 0.523
F -6.822 -1.933 3.528
C 4.259 0.403 -1.926
H 3.205 2.706 -3.209
H -4.049 -3.195 1.420
C -2.893 -1.391 1.209
H 2.612 -0.830 0.903
C -0.316 1.701 -0.360
C 0.746 1.137 -1.303
C -5.632 -2.535 3.561
H 0.542 -0.139 1.474
C -1.003 0.459 0.159
H 3.612 -1.516 -1.231
H -0.075 -1.507 0.559
H 2.494 2.331 -0.897
F -5.775 -3.732 2.975

Structure: FC(F)(F)c1ccc(O[C@@H]2C[C@@H]3CCCCCC[C@@H]3C2)cn1

23
C10H6F3N3O
N -2.531 -1.334 -3.231
H -1.411 -2.735 -2.187
N -2.963 0.745 -2.141
C -1.842 -1.742 -2.165
H 2.446 1.553 -0.077
F 3.778 2.172 1.800
C 0.307 -0.881 1.907
O -1.031 -1.417 0.052
C 0.774 0.200 -0.186
N 1.303 -0.257 2.518
C 2.033 0.597 1.800
C -2.280 0.323 -1.079
C -1.687 -0.931 -1.054
H -0.288 -1.573 2.488
F 2.667 1.928 3.629
C -3.050 -0.109 -3.163
C 0.004 -0.676 0.560
F 4.047 0.404 2.999
C 3.139 1.279 2.566
H -2.201 0.995 -0.232
C 1.817 0.858 0.457
H -3.605 0.230 -4.026
H 0.573 0.371 -1.234

Structure: FC(F)(F)c1ccc(Oc2cncnc2)cn1

23
C11H5F6N
H 1.837 0.318 1.603
C -1.987 -1.293 -0.970
C 2.829 2.697 0.693
F -1.058 -3.658 1.642
F 3.413 2.094 1.735
C 1.305 0.705 0.747
C -1.553 -0.105 -1.493
C 0.206 0.001 0.203
H -0.440 2.243 -2.281
C 0.045 1.793 -1.421
F -1.953 -4.073 -0.274
F -3.066 -3.003 1.222
C 1.675 1.885 0.164
C -1.326 -1.853 0.149
C -1.846 -3.153 0.692
F 3.764 2.880 -0.239
F 2.427 3.901 1.101
C -0.447 0.561 -0.915
H -2.046 0.332 -2.350
H -2.828 -1.813 -1.406
H 0.243 -1.668 1.582
N 1.062 2.439 -0.913
C -0.255 -1.230 0.730

Structure: FC(F)(F)c1ccc2cnc(C(F)(F)F)cc2c1